Computed enthalpies of homolysis (isolated molecules, 298.15 K, ±2 kJ/mol)

C#Cc1ccc(C#C)c(C(F)(F)F)c1

bond	radicals formed	enthalpy of homolysis (kJ/mol)
C-C	[C]#C + C#Cc1cc[c]cc1C(F)(F)F	585.8
C-C	C#Cc1cc[c]c(C(F)(F)F)c1 + [C]#C	582.4
C-C	C#Cc1[c]cc(C#C)cc1 + F[C](F)F	456.9
C-F	C#Cc1ccc(C#C)c([C](F)F)c1 + fluorine atom ([F])	496.0
C-H	[C]#Cc1ccc(C#C)c(C(F)(F)F)c1 + hydrogen atom ([H])	551.2
C-H	C#Cc1[c]cc(C#C)c(C(F)(F)F)c1 + hydrogen atom ([H])	479.3
C-H	C#Cc1c[c]c(C#C)c(C(F)(F)F)c1 + hydrogen atom ([H])	479.8
C-H	[C]#Cc1ccc(C#C)cc1C(F)(F)F + hydrogen atom ([H])	553.2
C-H	C#Cc1[c]c(C(F)(F)F)c(C#C)cc1 + hydrogen atom ([H])	483.1

C#Cc1ccc(C(=O)OC)c(C(=O)O)c1

bond	radicals formed	enthalpy of homolysis (kJ/mol)
C-C	[C]#C + COC(=O)c1cc[c]cc1C(=O)O	584.3
C-C	C#Cc1cc[c]c(C(=O)O)c1 + CO[C]=O	430.7
C-O	C#Cc1ccc([C]=O)c(C(=O)O)c1 + methoxy radical (C[O])	392.2
C-O	C#Cc1ccc(C([O])=O)c(C(=O)O)c1 + methyl radical ([CH3])	370.9
C-C	C#Cc1c[c]c(C(=O)OC)cc1 + O=[C]O	424.0
C-O	C#Cc1ccc(C(=O)OC)c([C]=O)c1 + hydroxyl radical ([OH])	445.7
C-H	[C]#Cc1ccc(C(=O)OC)c(C(=O)O)c1 + hydrogen atom ([H])	551.7
C-H	C#Cc1[c]cc(C(=O)OC)c(C(=O)O)c1 + hydrogen atom ([H])	478.7
C-H	C#Cc1c[c]c(C(=O)OC)c(C(=O)O)c1 + hydrogen atom ([H])	479.1
C-H	C#Cc1ccc(C(=O)O[CH2])c(C(=O)O)c1 + hydrogen atom ([H])	417.8
O-H	C#Cc1ccc(C(=O)OC)c(C([O])=O)c1 + hydrogen atom ([H])	457.7
C-H	C#Cc1[c]c(C(=O)O)c(C(=O)OC)cc1 + hydrogen atom ([H])	481.8

C#Cc1ccc(C(C)C)cc1SC

bond	radicals formed	enthalpy of homolysis (kJ/mol)
C-C	[C]#C + CSc1[c]ccc(C(C)C)c1	580.1
C-C	C#Cc1cc[c]cc1SC + isopropyl radical (C[CH]C)	423.9
C-C	C#Cc1ccc([CH]C)cc1SC + methyl radical ([CH3])	316.1
C-S	C#Cc1[c]cc(C(C)C)cc1 + C[S]	361.7
C-S	C#Cc1ccc(C(C)C)cc1[S] + methyl radical ([CH3])	281.9
C-H	[C]#Cc1ccc(C(C)C)cc1SC + hydrogen atom ([H])	538.3
C-H	C#Cc1[c]cc(C(C)C)cc1SC + hydrogen atom ([H])	474.4
C-H	C#Cc1c[c]c(C(C)C)cc1SC + hydrogen atom ([H])	470.5
C-H	C#Cc1ccc([C](C)C)cc1SC + hydrogen atom ([H])	358.4
C-H	C#Cc1ccc(C([CH2])C)cc1SC + hydrogen atom ([H])	425.3
C-H	C#Cc1ccc(C(C)C)[c]c1SC + hydrogen atom ([H])	471.2
C-H	C#Cc1ccc(C(C)C)cc1S[CH2] + hydrogen atom ([H])	397.1

C#Cc1ccc(C)cc1N(C)C

bond	radicals formed	enthalpy of homolysis (kJ/mol)
C-C	[C]#C + Cc1cc[c]c(N(C)C)c1	577.2
C-C	C#Cc1cc[c]cc1N(C)C + methyl radical ([CH3])	431.0
C-N	C#Cc1[c]cc(C)cc1 + C[N]C	395.9
C-N	C#Cc1ccc(C)cc1[N]C + methyl radical ([CH3])	290.7
C-H	[C]#Cc1ccc(C)cc1N(C)C + hydrogen atom ([H])	516.2
C-H	C#Cc1[c]cc(C)cc1N(C)C + hydrogen atom ([H])	474.3
C-H	C#Cc1c[c]c(C)cc1N(C)C + hydrogen atom ([H])	474.6
C-H	C#Cc1ccc([CH2])cc1N(C)C + hydrogen atom ([H])	370.3
C-H	C#Cc1ccc(C)[c]c1N(C)C + hydrogen atom ([H])	468.4
C-H	C#Cc1ccc(C)cc1N([CH2])C + hydrogen atom ([H])	381.1

C#Cc1ccc(CN)cc1N(C)C

bond	radicals formed	enthalpy of homolysis (kJ/mol)
C-C	[C]#C + CN(C)c1[c]ccc(CN)c1	576.6
C-C	C#Cc1cc[c]cc1N(C)C + [CH2]N	398.4
C-N	C#Cc1ccc([CH2])cc1N(C)C + amino radical ([NH2])	302.4
C-N	C#Cc1[c]cc(CN)cc1 + C[N]C	396.4
C-N	C#Cc1ccc(CN)cc1[N]C + methyl radical ([CH3])	291.5
C-H	[C]#Cc1ccc(CN)cc1N(C)C + hydrogen atom ([H])	515.3
C-H	C#Cc1[c]cc(CN)cc1N(C)C + hydrogen atom ([H])	474.4
C-H	C#Cc1c[c]c(CN)cc1N(C)C + hydrogen atom ([H])	474.7
C-H	C#Cc1ccc([CH]N)cc1N(C)C + hydrogen atom ([H])	330.3
N-H	C#Cc1ccc(C[NH])cc1N(C)C + hydrogen atom ([H])	418.0
C-H	C#Cc1ccc(CN)[c]c1N(C)C + hydrogen atom ([H])	469.2
C-H	C#Cc1ccc(CN)cc1N([CH2])C + hydrogen atom ([H])	382.3

C#Cc1ccc(F)cc1O

bond	radicals formed	enthalpy of homolysis (kJ/mol)
C-C	[C]#C + Oc1[c]ccc(F)c1	601.3
C-F	C#Cc1cc[c]cc1O + fluorine atom ([F])	529.4
C-O	C#Cc1[c]cc(F)cc1 + hydroxyl radical ([OH])	484.1
C-H	[C]#Cc1ccc(F)cc1O + hydrogen atom ([H])	528.9
C-H	C#Cc1[c]cc(F)cc1O + hydrogen atom ([H])	478.2
C-H	C#Cc1c[c]c(F)cc1O + hydrogen atom ([H])	486.9
C-H	C#Cc1ccc(F)[c]c1O + hydrogen atom ([H])	493.1
O-H	C#Cc1ccc(F)cc1[O] + hydrogen atom ([H])	379.6